Conformers, computed (isolated molecules, atoms numbered as in the SMILES, hydrogens last, ±0.4 kJ/mol)

CP(C)[C@@]1(Br)N[C@H](N)CO1

conformer: shape, energy above the lowest (kJ/mol)
1: C1-P2-C4-Br5 68°; N6-C7-N8-H19 -49°, 0.0
2: C1-P2-C4-Br5 67°; N6-C7-N8-H19 167°, 5.2
3: C1-P2-C4-Br5 -76°; N6-C7-N8-H19 -50°, 6.2
4: C1-P2-C4-Br5 -76°; N6-C7-N8-H19 167°, 10.5
5: C1-P2-C4-Br5 57°; N6-C7-N8-H19 64°, 16.1

C=C[C@@H](N/C=C/F)c1ccc(C)cc1

1: C1-C2-C3-N4 116°; C2-C3-N4-C5 -165°; C3-N4-C5-C6 -15°; C2-C3-C8-C9 88°, 0.0
2: C1-C2-C3-N4 -14°; C2-C3-N4-C5 -167°; C3-N4-C5-C6 -15°; C2-C3-C8-C9 -82°, 3.3
3: C1-C2-C3-N4 -14°; C2-C3-N4-C5 -166°; C3-N4-C5-C6 -15°; C2-C3-C8-C9 95°, 3.5
4: C1-C2-C3-N4 133°; C2-C3-N4-C5 -78°; C3-N4-C5-C6 14°; C2-C3-C8-C9 112°, 3.9
5: C1-C2-C3-N4 119°; C2-C3-N4-C5 -175°; C3-N4-C5-C6 131°; C2-C3-C8-C9 103°, 4.2

C=C[C@@H](N/C=C\F)c1ccc(C)cc1

1: C1-C2-C3-N4 119°; C2-C3-N4-C5 -176°; C3-N4-C5-C6 144°; C2-C3-C8-C9 102°, 0.0
2: C1-C2-C3-N4 122°; C2-C3-N4-C5 -65°; C3-N4-C5-C6 -145°; C2-C3-C8-C9 103°, 0.7
3: C1-C2-C3-N4 -11°; C2-C3-N4-C5 -75°; C3-N4-C5-C6 -146°; C2-C3-C8-C9 -58°, 2.5
4: C1-C2-C3-N4 7°; C2-C3-N4-C5 -171°; C3-N4-C5-C6 -143°; C2-C3-C8-C9 -56°, 3.7
5: C1-C2-C3-N4 118°; C2-C3-N4-C5 65°; C3-N4-C5-C6 -144°; C2-C3-C8-C9 20°, 4.6

O[C@H](CC1CCC1)[C@@H](O)CCl

1: H12-O1-C2-C3 175°; O1-C2-C3-C4 70°; C2-C3-C4-C5 -71°; O1-C2-C8-O9 -57°; C2-C8-O9-H24 171°, 0.0
2: H12-O1-C2-C3 176°; O1-C2-C3-C4 70°; C2-C3-C4-C5 174°; O1-C2-C8-O9 -57°; C2-C8-O9-H24 171°, 1.5
3: H12-O1-C2-C3 -49°; O1-C2-C3-C4 67°; C2-C3-C4-C5 -73°; O1-C2-C8-O9 -175°; C2-C8-O9-H24 173°, 3.6
4: H12-O1-C2-C3 76°; O1-C2-C3-C4 54°; C2-C3-C4-C5 -77°; O1-C2-C8-O9 60°; C2-C8-O9-H24 -174°; hydrogen bond O1-H···O9 2.25 Å, 6.6
5: H12-O1-C2-C3 40°; O1-C2-C3-C4 65°; C2-C3-C4-C5 69°; O1-C2-C8-O9 -179°; C2-C8-O9-H24 79°, 7.5

N[C@@H]([SiH3])Cc1ccccc1

1: H11-N1-C2-Si3 63°; N1-C2-C4-C5 62°; C2-C4-C5-C6 77°, 0.0
2: H11-N1-C2-Si3 -71°; N1-C2-C4-C5 -64°; C2-C4-C5-C6 -89°, 2.2
3: H11-N1-C2-Si3 -180°; N1-C2-C4-C5 -179°; C2-C4-C5-C6 103°, 3.7
4: H11-N1-C2-Si3 59°; N1-C2-C4-C5 -66°; C2-C4-C5-C6 86°, 4.3
5: H11-N1-C2-Si3 53°; N1-C2-C4-C5 -75°; C2-C4-C5-C6 -104°, 8.5

c1csc(-c2ncccc2C2CCC2)c1

1: S3-C4-C5-N6 25°; C9-C10-C11-C12 -17°, 0.0
2: S3-C4-C5-N6 -18°; C9-C10-C11-C12 -90°, 2.3
3: S3-C4-C5-N6 -142°; C9-C10-C11-C12 76°, 5.6
4: S3-C4-C5-N6 150°; C9-C10-C11-C12 12°, 8.1